Geometry and vibrations (computed, gas phase, Å, at the energy minimum)

C(=C/[C@@H]1CCC[C@H](C[C@@]23OCCC[C@@H]2CCO3)S1)/Cc1nnc[nH]1, C18H27N3O2S

51
C(=C/[C@@H]1CCC[C@H](C[C@@]23OCCC[C@@H]2CCO3)S1)/Cc1nnc[nH]1 C18H27N3O2S
C 1.9514 2.5223 -2.0109
H -0.8702 1.5818 3.8382
O -0.5209 -1.2275 1.1640
H 2.7749 2.1890 -0.0565
H 0.3499 -2.5887 -0.1349
H -2.2689 2.0877 0.9989
H -1.6616 -0.1600 -0.0446
C -0.1764 -2.5728 0.8213
C -2.5894 -0.5621 -2.7400
O -0.1192 0.7512 2.1368
C 0.1490 0.9542 -2.8358
H -0.6823 -2.4918 3.4473
C 0.3889 -2.5349 3.2362
H 2.0886 1.1879 -3.7137
C 1.6573 -0.1296 0.8403
H 0.0581 -0.6894 5.0717
C 0.6275 -3.2632 1.9238
C -2.7018 0.5714 -1.7729
H 0.3360 -4.3109 1.9819
N -3.2760 1.7231 -2.0234
C 0.4272 -0.1624 4.1929
H -1.5903 0.0157 3.3991
H 0.4241 1.3534 -0.0914
C 1.3425 1.8161 -3.2206
C -2.5316 1.7776 0.0039
H 1.2087 3.2168 -1.6066
C -0.6613 0.5896 3.4483
H -0.0314 0.3699 -4.9547
C 1.2616 0.7092 -0.3727
H 2.1514 -1.0545 0.5286
H 2.8005 3.1265 -2.3331
N -2.2280 0.5520 -0.4963
H -1.1377 -3.0657 0.6860
H -0.5640 1.5677 -2.2772
C -0.5453 0.3159 -4.0015
H 2.0402 -1.1804 3.1374
H 2.3860 0.4318 1.4302
N -3.1632 2.4999 -0.8852
H 1.0114 2.5661 -3.9439
S 0.6789 -0.3721 -1.7083
H -2.2208 -1.4415 -2.2065
H -2.0931 -0.7470 -4.8751
H 3.2161 0.9450 -1.2271
H 1.2031 0.5344 4.5060
C 2.3979 1.5859 -0.8881
C 0.5061 -0.4539 1.7844
H -3.5955 -0.7999 -3.0840
C 0.9509 -1.1229 3.1176
C -1.7198 -0.3198 -3.9527
H 1.6952 -3.2402 1.6937
H 0.8657 -3.0511 4.0691

Harmonic vibrations (cm^-1): 32, 47, 58, 67, 81, 86, 88, 104, 124, 140, 158, 173, 181, 207, 227, 249, 283, 291, 312, 330, 346, 369, 380, 404, 421, 424, 459, 473, 481, 509, 539, 620, 632, 637, 651, 661, 677, 694, 716, 756, 761, 793, 822, 835, 845, 855, 870, 885, 896, 904, 916, 916, 931, 951, 961, 974, 975, 985, 1006, 1029, 1033, 1036, 1043, 1048, 1058, 1066, 1078, 1086, 1104, 1114, 1122, 1127, 1140, 1149, 1152, 1160, 1185, 1200, 1214, 1222, 1229, 1242, 1249, 1253, 1263, 1266, 1273, 1280, 1308, 1313, 1318, 1332, 1338, 1342, 1347, 1357, 1376, 1379, 1387, 1388, 1394, 1395, 1404, 1410, 1414, 1430, 1450, 1469, 1472, 1480, 1485, 1494, 1497, 1497, 1506, 1525, 1527, 1530, 1582, 1693, 3013, 3021, 3023, 3027, 3033, 3034, 3034, 3040, 3041, 3043, 3046, 3056, 3064, 3067, 3072, 3074, 3082, 3089, 3094, 3096, 3108, 3116, 3133, 3148, 3173, 3280, 3470
Zero-point energy: 277.2 kcal/mol
Entropy at 298.15 K (vibrations below 60 cm^-1 counted as 60): 637.3 J/(mol K)
Rotational constants (GHz): 0.346, 0.178, 0.163

C(=C\[C@@H]1CCC[C@@H](C[C@@]23OCCC[C@@H]2CCO3)S1)/Cc1nnc[nH]1, C18H27N3O2S

51
C(=C\[C@@H]1CCC[C@@H](C[C@@]23OCCC[C@@H]2CCO3)S1)/Cc1nnc[nH]1 C18H27N3O2S
H 3.9742 2.6675 -0.3851
C -1.7247 2.9408 0.8614
C -0.1311 0.8336 -2.9446
C 1.2468 0.2092 -1.1582
C 1.2398 1.3901 -3.2829
C -0.7366 -3.2372 2.6885
C 1.2694 -1.2678 -0.8119
H -1.3773 -3.3340 3.5691
C 1.1277 -1.8211 1.6817
H 3.9760 0.5146 -1.2880
H 1.7889 -2.6849 1.5675
C 2.1436 0.5618 -2.3692
H -2.1733 -4.0915 1.3479
H 1.7508 -0.9425 1.8622
C 1.8476 2.2904 -0.2408
H -0.1404 -4.1486 2.6163
H 2.3914 -0.3715 -2.8783
C -2.9196 -1.1099 0.6554
C 3.4236 1.2342 -1.8938
H 4.0581 1.4854 -2.7436
H -0.3188 -0.1064 -3.4715
H -0.8740 3.5156 0.5424
C 3.1330 2.4802 -1.0504
H -4.4696 -0.1148 1.7647
N -2.0159 1.7012 0.3812
O 1.5900 0.9105 0.0010
H -0.4221 -1.1298 2.9942
H 1.9141 2.7529 0.7403
C -3.1459 1.3331 1.0499
H -0.3293 -0.7796 0.5293
H -1.4535 1.1713 -0.2758
H 2.3004 -1.5665 -0.6085
H 1.4920 1.2786 -4.3354
H -0.9548 1.5172 -3.1375
H 1.2866 2.4495 -3.0300
S -0.6210 -3.0608 -0.0564
C 0.1826 -2.0315 2.8610
H 3.0278 3.3617 -1.6839
H -2.4139 -1.1617 -0.3043
H 0.9905 2.7244 -0.7614
N -2.6030 3.3181 1.7485
C -3.8650 0.0340 0.8722
H -3.1313 -1.9745 2.5424
C -2.6320 -2.0262 1.5771
C 0.3703 -1.6019 0.3799
H 0.7634 -2.1567 3.7758
C -1.6322 -3.1470 1.4468
H -4.5488 0.1184 0.0242
O -0.0868 0.5964 -1.5362
H 0.9457 -1.8073 -1.7053
N -3.5138 2.2830 1.8721

Harmonic vibrations (cm^-1): 20, 30, 41, 56, 79, 92, 97, 105, 130, 156, 179, 184, 192, 206, 215, 226, 270, 293, 295, 311, 332, 361, 379, 384, 410, 434, 471, 512, 516, 522, 550, 605, 628, 635, 646, 675, 688, 704, 731, 747, 766, 787, 802, 826, 832, 855, 862, 876, 880, 900, 910, 924, 932, 961, 967, 980, 981, 1007, 1013, 1017, 1025, 1033, 1036, 1057, 1066, 1072, 1092, 1094, 1098, 1112, 1126, 1129, 1139, 1143, 1172, 1174, 1184, 1195, 1203, 1236, 1243, 1245, 1249, 1260, 1269, 1278, 1287, 1301, 1308, 1310, 1317, 1320, 1332, 1338, 1349, 1356, 1363, 1375, 1378, 1384, 1388, 1389, 1396, 1399, 1411, 1414, 1445, 1472, 1480, 1484, 1487, 1493, 1496, 1499, 1509, 1528, 1532, 1536, 1583, 1722, 3021, 3022, 3024, 3027, 3031, 3035, 3038, 3041, 3045, 3054, 3058, 3066, 3072, 3074, 3079, 3083, 3088, 3090, 3104, 3112, 3113, 3116, 3124, 3126, 3140, 3274, 3491
Zero-point energy: 277.4 kcal/mol
Entropy at 298.15 K (vibrations below 60 cm^-1 counted as 60): 636.7 J/(mol K)
Rotational constants (GHz): 0.274, 0.200, 0.146

C(=C/C1CCCC1)/NN[C@@]12CCCS[C@@H]1CCC2, C15H26N2S

44
C(=C/C1CCCC1)/NN[C@@]12CCCS[C@@H]1CCC2 C15H26N2S
C -1.1732 -1.2644 -0.8257
H 1.2198 -3.7791 -2.2721
H 3.1277 -4.8983 -1.3822
H 2.1461 3.1813 -0.6025
C 1.5530 3.8961 -0.0280
H 0.2645 -0.5699 0.4074
H 1.1981 1.3109 0.8356
H 3.3962 -3.6652 -0.1696
H 0.8751 -2.4692 0.4410
H 0.7078 4.1117 1.9273
C -0.7626 2.6152 -0.8367
H 1.8481 -6.1069 0.2107
H -0.2410 -4.5563 1.1058
H 0.3668 1.6747 2.3443
C -2.9255 3.1738 0.1547
H -2.6369 1.8732 -1.5703
H -2.0948 -0.9323 -1.2822
H -3.2004 4.2264 0.1789
H -0.2476 1.9392 -1.5177
C 0.3392 -4.5237 0.1847
C -1.9003 2.8600 1.2634
C 0.5417 2.0361 1.3260
H 2.0999 4.8375 0.0021
N -1.3513 0.6777 0.4778
H -1.4788 3.7779 1.6672
H -2.3795 3.5735 -1.9448
H 2.0840 -2.3588 -1.6988
H -3.8374 2.5954 0.2858
C -2.2413 2.8086 -1.1810
C 1.2808 3.3690 1.3703
C 0.4988 -3.1059 -0.3700
H -1.3552 -3.1923 -1.5569
H -0.1905 -5.1241 -0.5594
C 2.6223 -4.2410 -0.6768
C 1.6359 -3.2999 -1.3827
H -1.5710 0.3387 1.4109
C -0.7986 2.0402 0.5872
H -2.3366 2.3047 2.0961
H 2.1288 -4.8233 1.3668
S 0.0208 4.2502 -0.9116
C -0.7520 -2.5297 -0.9478
C 1.7774 -5.0305 0.3561
H 2.2282 3.2302 1.8968
N -0.4868 -0.2315 -0.1800

Harmonic vibrations (cm^-1): 14, 22, 32, 37, 59, 71, 92, 135, 140, 163, 201, 251, 265, 290, 293, 334, 341, 375, 404, 424, 457, 511, 546, 583, 592, 626, 657, 688, 708, 719, 754, 757, 764, 775, 827, 835, 844, 868, 895, 900, 908, 909, 922, 937, 959, 967, 968, 975, 984, 1007, 1043, 1044, 1060, 1074, 1076, 1100, 1108, 1129, 1132, 1150, 1164, 1196, 1204, 1207, 1216, 1239, 1243, 1250, 1256, 1261, 1272, 1287, 1296, 1309, 1311, 1317, 1319, 1321, 1331, 1332, 1340, 1347, 1367, 1368, 1382, 1394, 1423, 1460, 1469, 1484, 1488, 1489, 1490, 1496, 1500, 1500, 1512, 1520, 1525, 1714, 2982, 3008, 3031, 3032, 3036, 3038, 3049, 3051, 3053, 3062, 3063, 3075, 3083, 3089, 3090, 3099, 3102, 3102, 3105, 3114, 3117, 3128, 3160, 3203, 3437, 3506
Zero-point energy: 248.9 kcal/mol
Entropy at 298.15 K (vibrations below 60 cm^-1 counted as 60): 577.4 J/(mol K)
Rotational constants (GHz): 0.746, 0.163, 0.151

C(=C/C1CCCC1)/NN[C@@]12CCCS[C@H]1CCC2, C15H26N2S

44
C(=C/C1CCCC1)/NN[C@@]12CCCS[C@H]1CCC2 C15H26N2S
H -0.3400 2.4034 -2.8007
C -3.9060 1.2311 1.1680
H -3.2753 2.8518 -0.0989
C -1.6732 1.5110 0.2812
C -0.9996 1.8270 -2.1481
H 1.7816 -1.7340 -0.8705
H 1.1375 -3.1721 1.7271
C 2.9509 -3.4295 -0.2744
C 4.4167 -1.4636 -0.5176
H -4.8674 1.7269 1.2874
C 0.0500 -1.4855 1.2036
H -0.7226 -1.6536 1.9402
H 0.4584 -0.2288 -0.3263
H -2.7718 0.5747 2.9069
H -4.0884 0.1644 1.0522
H -0.7320 0.7751 -2.2820
C -2.4379 2.0337 -2.6117
H 3.1079 -3.9875 0.6512
H -0.7334 1.6150 2.2340
C 4.3042 -2.9686 -0.8554
H -1.8193 -0.3416 -0.5743
H -1.5720 3.0862 1.7386
H 2.3958 -4.0770 -0.9513
H 5.1254 -3.5337 -0.4177
H 0.2787 2.1026 -0.4215
H -0.9630 3.3258 -0.6019
N -1.4701 0.0599 0.2908
C 1.0815 -2.3267 1.0536
C 2.1889 -2.1443 0.0645
C -3.1483 1.7662 -0.0440
C -0.7668 2.2539 -0.6970
C -1.6185 1.9955 1.7273
C 3.3207 -1.2115 0.5165
H -2.5651 1.7073 -3.6427
H 3.6492 -1.5219 1.5117
H 5.4068 -1.1867 -0.1603
N -0.1177 -0.2897 0.5055
S -3.6520 1.0976 -1.6412
H 3.0100 -0.1688 0.5819
H 4.2169 -0.8663 -1.4085
H -2.7043 3.0917 -2.5607
H 4.3496 -3.1291 -1.9315
H -3.3473 2.2260 3.0452
C -2.9388 1.4939 2.3508

Harmonic vibrations (cm^-1): 17, 22, 28, 34, 76, 88, 113, 151, 154, 175, 205, 210, 263, 295, 312, 340, 348, 380, 403, 443, 470, 512, 525, 548, 576, 622, 644, 677, 689, 716, 749, 751, 774, 779, 829, 847, 853, 878, 893, 896, 908, 913, 920, 936, 956, 960, 976, 993, 1001, 1027, 1035, 1044, 1054, 1068, 1075, 1107, 1109, 1120, 1141, 1153, 1174, 1179, 1206, 1211, 1219, 1222, 1236, 1247, 1266, 1273, 1278, 1283, 1301, 1303, 1308, 1315, 1323, 1330, 1335, 1340, 1343, 1349, 1359, 1368, 1375, 1385, 1416, 1465, 1470, 1485, 1487, 1490, 1494, 1498, 1499, 1501, 1514, 1521, 1525, 1707, 2961, 3019, 3022, 3026, 3034, 3036, 3040, 3044, 3047, 3064, 3067, 3068, 3076, 3076, 3088, 3094, 3102, 3105, 3108, 3115, 3116, 3129, 3172, 3207, 3462, 3486
Zero-point energy: 249.0 kcal/mol
Entropy at 298.15 K (vibrations below 60 cm^-1 counted as 60): 570.1 J/(mol K)
Rotational constants (GHz): 0.708, 0.176, 0.162

C(=C/[C@@H]1CCC[C@@H]2CC[C@H]21)/c1ccccc1, C16H20

36
C(=C/[C@@H]1CCC[C@@H]2CC[C@H]21)/c1ccccc1 C16H20
C 0.4034 3.7620 0.5333
H 0.2087 4.2964 -0.3861
C -0.2574 2.5653 0.7865
C 0.4382 -2.0292 -1.7834
H 0.1333 0.2418 -0.2609
C 0.0506 -1.8911 -0.3151
C -0.9625 -0.4247 1.4434
H -1.4074 -2.8915 -2.4565
H -2.5317 -1.2120 -0.5795
C -0.7641 -2.0398 -2.6946
H 0.8818 -4.1181 -1.2880
H -2.4380 -0.6809 -2.9734
H 2.2104 3.9932 3.3860
H -1.4791 -1.2884 1.8540
H -0.5049 -2.1059 -3.7528
C -1.5021 -0.7186 -2.4135
H 2.1989 -1.6840 0.0643
C 1.3009 4.2779 1.4616
C 1.3972 -3.1594 -1.3524
C 1.5222 3.5952 2.6534
H 2.3308 -3.2818 -1.8969
H 1.0294 1.8765 3.8367
H 1.5268 -3.0869 0.9295
H 1.8125 5.2091 1.2644
C -0.0292 1.8583 1.9712
C 1.4374 -2.4640 0.0426
H -2.2897 0.5042 -0.8169
H -0.9767 2.1899 0.0724
C 0.8568 2.4030 2.9068
H -0.6875 -2.6734 -0.0939
C -0.5734 -0.5486 0.0053
C -0.7087 0.5892 2.2827
H -0.9996 0.4658 3.3204
H -0.8827 0.1026 -2.7864
H 1.0616 -1.1634 -2.0378
C -1.8062 -0.4687 -0.9263

Harmonic vibrations (cm^-1): 26, 44, 62, 113, 137, 190, 205, 244, 253, 326, 368, 385, 405, 414, 456, 475, 495, 523, 563, 611, 627, 685, 711, 733, 782, 793, 795, 830, 859, 866, 876, 893, 921, 936, 949, 978, 989, 991, 999, 1005, 1017, 1032, 1042, 1050, 1078, 1099, 1117, 1133, 1153, 1160, 1172, 1178, 1199, 1206, 1215, 1228, 1236, 1250, 1260, 1276, 1283, 1308, 1311, 1325, 1332, 1345, 1355, 1367, 1374, 1410, 1425, 1444, 1481, 1488, 1489, 1491, 1502, 1510, 1532, 1623, 1650, 1692, 2984, 3000, 3013, 3020, 3025, 3046, 3058, 3060, 3067, 3072, 3079, 3118, 3122, 3129, 3151, 3173, 3181, 3191, 3200, 3208
Zero-point energy: 200.5 kcal/mol
Entropy at 298.15 K (vibrations below 60 cm^-1 counted as 60): 484.8 J/(mol K)
Rotational constants (GHz): 1.003, 0.278, 0.261

C(=C/[C@@H]1CCC[C@H]2CC[C@@H]21)/c1ccccc1, C16H20

36
C(=C/[C@@H]1CCC[C@H]2CC[C@@H]21)/c1ccccc1 C16H20
C -0.2837 2.4610 2.2521
C -0.6084 0.9668 1.9557
C -0.8800 -2.2967 0.3675
H -1.4867 1.8044 0.1949
H -1.1954 3.0593 2.2548
C -1.5091 -4.5889 -0.0506
H -0.8905 1.9781 -2.1285
H 2.1565 0.4321 -0.5711
C 1.2507 -0.1620 -0.5167
H 0.5505 1.1959 -2.7486
H -0.7900 -0.1479 -1.0841
C 0.3832 -2.5177 -0.1918
H 1.9888 2.5923 -1.3244
H 0.3105 2.6956 3.1323
H 0.9314 3.5860 -2.2962
C -0.0367 0.5693 -0.7521
H -2.7864 -3.1325 0.8718
C 0.6868 -3.8050 -0.6499
H 2.4346 -1.8410 -0.2258
H -1.1223 -1.3276 0.7776
H -1.5417 0.5563 2.3365
C 0.4669 3.5765 -0.1729
C -1.8165 -3.3224 0.4336
H -0.5278 4.0073 -0.3208
C -0.2490 -4.8288 -0.5890
C 0.4051 2.4893 0.8717
C 0.9438 2.8836 -1.4614
H 0.0053 -5.8125 -0.9580
H 0.2231 0.3250 2.2487
C 1.4157 -1.4751 -0.2961
C 0.1154 1.6472 -1.8549
H 1.1449 4.3904 0.0896
H 1.4084 2.0717 1.0102
H 1.6673 -3.9963 -1.0666
C -0.5250 1.3494 0.4615
H -2.2399 -5.3833 0.0011

Harmonic vibrations (cm^-1): 25, 59, 73, 113, 138, 200, 207, 233, 278, 340, 357, 369, 413, 419, 443, 480, 498, 563, 596, 624, 649, 680, 710, 745, 774, 795, 798, 812, 849, 862, 865, 906, 916, 936, 952, 970, 989, 997, 1000, 1006, 1009, 1018, 1025, 1050, 1077, 1099, 1104, 1113, 1154, 1171, 1172, 1184, 1190, 1202, 1215, 1238, 1238, 1249, 1262, 1271, 1295, 1310, 1313, 1332, 1343, 1350, 1359, 1370, 1379, 1398, 1421, 1454, 1482, 1488, 1488, 1494, 1504, 1510, 1532, 1623, 1650, 1688, 2995, 3014, 3022, 3024, 3028, 3053, 3055, 3058, 3072, 3073, 3080, 3113, 3126, 3135, 3157, 3172, 3182, 3193, 3206, 3217
Zero-point energy: 200.8 kcal/mol
Entropy at 298.15 K (vibrations below 60 cm^-1 counted as 60): 481.3 J/(mol K)
Rotational constants (GHz): 1.176, 0.286, 0.256